Geometry and vibrations (calculated, gas phase, Å, at the energy minimum)

**C=C(C)[C@@H](CO)CCC(C)=O, C9H16O2**

Vibrational wavenumbers, cm⁻¹: 37, 42, 61, 85, 109, 140, 167, 194, 201, 275, 299, 310, 401, 416, 437, 450, 467, 534, 556, 609, 725, 751, 782, 833, 904, 914, 957, 970, 986, 1019, 1029, 1066, 1076, 1090, 1112, 1138, 1195, 1214, 1231, 1240, 1276, 1332, 1366, 1380, 1384, 1403, 1415, 1423, 1435, 1452, 1460, 1474, 1480, 1487, 1492, 1498, 1526, 1697, 1773, 3000, 3027, 3032, 3034, 3044, 3048, 3066, 3092, 3096, 3102, 3114, 3130, 3144, 3164, 3228, 3808
Zero-point energy: 148.5 kcal/mol
Entropy at 298.15 K (vibrations below 60 cm^-1 counted as 60): 478.5 J/(mol K)
Rotational constants (GHz): 1.609, 0.639, 0.537

27
C=C(C)[C@@H](CO)CCC(C)=O C9H16O2
H -2.198 1.587 -3.468
H -1.197 -0.254 2.401
C -1.179 1.237 -0.922
C 1.545 -0.474 2.651
H 0.081 -0.986 -0.260
H 0.710 -0.374 3.332
O -0.995 -2.241 1.831
H 0.754 1.539 -0.080
C 0.044 -0.369 0.643
C -1.109 -0.870 1.499
H 2.533 0.119 -0.382
C -0.613 0.795 -2.257
C 1.389 -0.501 1.324
H -0.544 1.649 1.094
C -1.594 0.683 -3.394
O 0.566 0.554 -2.404
H -1.480 2.282 -1.044
H -2.107 0.688 -0.741
H 2.510 -1.608 -0.118
H -0.126 -2.363 2.224
H 3.502 -0.582 0.930
H -1.066 0.506 -4.325
C -0.191 1.091 0.224
H 2.530 -0.542 3.092
H -2.047 -0.776 0.954
H -2.276 -0.145 -3.198
C 2.557 -0.646 0.395

**Cc1cccc(C(=O)c2cnccn2)c1CCCN1CCC1, C18H21N3O**

Vibrational wavenumbers, cm⁻¹: 31, 41, 49, 66, 81, 90, 98, 131, 139, 157, 159, 199, 208, 225, 238, 277, 294, 349, 370, 372, 393, 401, 426, 458, 480, 492, 518, 563, 597, 611, 624, 659, 716, 742, 752, 768, 778, 793, 811, 839, 848, 861, 875, 898, 928, 935, 944, 964, 974, 991, 994, 996, 1008, 1026, 1034, 1058, 1066, 1070, 1078, 1108, 1121, 1132, 1152, 1182, 1187, 1194, 1202, 1210, 1215, 1229, 1232, 1248, 1264, 1275, 1286, 1296, 1306, 1310, 1326, 1340, 1344, 1361, 1381, 1408, 1420, 1435, 1469, 1484, 1495, 1495, 1497, 1501, 1504, 1507, 1509, 1514, 1536, 1576, 1620, 1630, 1638, 1717, 2926, 2974, 2986, 3029, 3039, 3057, 3071, 3077, 3081, 3091, 3097, 3103, 3127, 3143, 3154, 3172, 3178, 3192, 3195, 3206, 3211
Zero-point energy: 226.6 kcal/mol
Entropy at 298.15 K (vibrations below 60 cm^-1 counted as 60): 600.6 J/(mol K)
Rotational constants (GHz): 0.396, 0.251, 0.206

43
Cc1cccc(C(=O)c2cnccn2)c1CCCN1CCC1 C18H21N3O
H -0.638 -2.962 -1.187
C 3.642 -2.335 0.147
C 0.308 3.967 1.172
N 2.755 -2.821 1.022
C 1.793 -0.638 1.004
H -2.862 -2.183 1.666
H -0.375 -3.908 1.119
C -0.398 3.211 -2.473
H -0.567 4.267 -2.673
O 0.237 0.022 2.626
H -2.193 0.952 -1.753
C -1.776 -2.262 1.537
H 0.371 4.836 1.811
H 0.425 2.878 -3.107
H 0.251 0.743 -2.397
C -0.083 2.999 -1.017
C 0.745 0.285 1.552
H 0.477 -0.341 -1.045
H -2.406 -2.886 -0.946
H -3.157 -0.698 -0.228
C -2.096 -0.420 -0.117
C 3.610 -1.016 -0.285
C -1.428 -2.800 -0.454
H -2.070 -4.424 0.968
H 4.397 -3.020 -0.218
N -1.312 -1.551 0.329
C 1.841 -1.959 1.456
C -0.096 0.515 -1.389
H 4.345 -0.642 -0.984
N 2.677 -0.158 0.132
H -1.278 -1.960 2.457
H 1.115 -2.307 2.176
H -2.041 0.355 0.651
H 0.740 2.561 2.739
C 0.517 2.701 1.691
H -1.286 2.664 -2.786
C -1.383 -3.591 0.865
C 0.019 4.107 -0.179
C -1.574 0.107 -1.445
H -1.695 -0.668 -2.207
H -0.139 5.094 -0.595
C 0.132 1.708 -0.498
C 0.453 1.579 0.861

**CP(C)C(C)(C)N(C(=O)c1nsc(Br)n1)[C@@H](Cl)CCCO, C12H20BrClN3O2PS**

Vibrational wavenumbers, cm⁻¹: 16, 27, 40, 46, 49, 56, 74, 85, 118, 126, 148, 167, 170, 178, 196, 211, 220, 242, 248, 256, 257, 269, 277, 281, 297, 307, 327, 345, 364, 384, 392, 414, 439, 453, 458, 505, 549, 559, 628, 651, 679, 700, 717, 734, 742, 782, 789, 830, 833, 848, 876, 893, 910, 927, 962, 966, 972, 973, 1012, 1036, 1056, 1080, 1108, 1120, 1163, 1180, 1190, 1197, 1223, 1246, 1248, 1281, 1305, 1314, 1325, 1330, 1355, 1386, 1399, 1401, 1422, 1434, 1454, 1461, 1471, 1477, 1480, 1483, 1486, 1488, 1491, 1506, 1510, 1524, 1533, 1549, 1718, 3006, 3027, 3031, 3036, 3040, 3048, 3062, 3072, 3103, 3104, 3107, 3116, 3117, 3121, 3135, 3139, 3169, 3171, 3229, 3855
Zero-point energy: 201.7 kcal/mol
Entropy at 298.15 K (vibrations below 60 cm^-1 counted as 60): 697.9 J/(mol K)
Rotational constants (GHz): 0.277, 0.122, 0.111

41
CP(C)C(C)(C)N(C(=O)c1nsc(Br)n1)[C@@H](Cl)CCCO C12H20BrClN3O2PS
P -1.544 -0.752 2.250
N 0.629 -0.065 0.472
H 0.562 2.562 -2.899
C 0.541 1.019 -0.473
N 1.448 -2.301 -2.078
H -1.448 -1.836 0.038
H -2.290 -0.266 -0.019
N 3.124 -0.913 -1.257
H 0.779 -0.080 3.893
Cl 2.033 2.069 -0.464
H -3.096 -1.674 0.667
H 0.591 2.266 1.855
H -0.637 -0.051 -1.871
H -0.468 1.722 3.162
H 2.034 0.430 2.759
H -0.668 1.560 -3.658
C 0.098 0.133 1.868
O 1.055 -2.271 0.854
S 3.744 -1.449 -2.686
C 1.176 -0.232 2.890
C 1.937 -1.452 -1.119
H -0.554 -3.023 2.197
H 1.005 0.238 -2.445
H -2.076 -2.902 3.121
C 1.153 -1.282 0.153
H 1.504 -1.261 2.799
H -1.139 1.934 1.567
C -0.289 1.910 -2.697
C -0.245 1.612 2.104
H -0.578 -2.321 3.828
H -0.223 1.678 -0.097
H -0.941 3.284 -1.166
C -1.126 -2.417 2.892
C 2.346 -2.382 -3.012
H -3.118 2.363 -1.234
Br 2.149 -3.396 -4.558
C -1.361 2.731 -2.012
O -2.383 1.844 -1.566
C 0.170 0.681 -1.910
H -1.763 3.464 -2.715
C -2.133 -1.173 0.566

**O=C(CCl)Cc1ccc(Cl)cc1, C9H8Cl2O**

Vibrational wavenumbers, cm⁻¹: 23, 42, 57, 66, 142, 178, 261, 316, 350, 374, 416, 431, 484, 507, 582, 642, 667, 733, 748, 818, 835, 845, 850, 951, 956, 972, 986, 1037, 1116, 1120, 1143, 1171, 1199, 1222, 1265, 1294, 1306, 1319, 1342, 1440, 1463, 1477, 1531, 1621, 1645, 1770, 3075, 3089, 3135, 3175, 3179, 3188, 3213, 3214
Zero-point energy: 92.9 kcal/mol
Entropy at 298.15 K (vibrations below 60 cm^-1 counted as 60): 453.8 J/(mol K)
Rotational constants (GHz): 1.411, 0.339, 0.298

20
O=C(CCl)Cc1ccc(Cl)cc1 C9H8Cl2O
H 0.591 3.218 1.005
C -0.070 1.537 -0.167
H 1.611 -1.380 -0.494
H -0.982 2.022 -0.490
C -1.815 -1.834 0.483
C 0.211 0.240 -0.601
Cl -0.883 -3.282 0.026
O -3.090 -0.399 -0.888
C 1.386 -0.372 -0.172
Cl 3.068 2.417 2.130
H -0.314 -1.378 -1.901
H 3.185 -0.180 0.998
C -1.998 -0.875 -0.682
C 0.804 2.213 0.673
C -0.775 -0.484 -1.485
H -1.117 0.153 -2.298
H -2.790 -2.152 0.833
C 1.971 1.581 1.084
C 2.272 0.292 0.668
H -1.266 -1.338 1.281

**CC(C)(C)CC(=O)OCCO, C8H16O3**

Vibrational wavenumbers, cm⁻¹: 34, 64, 72, 131, 156, 184, 229, 263, 279, 292, 302, 317, 359, 377, 390, 398, 436, 450, 542, 641, 733, 805, 846, 904, 920, 937, 948, 956, 961, 969, 1057, 1068, 1087, 1115, 1138, 1165, 1235, 1262, 1275, 1285, 1310, 1323, 1361, 1376, 1404, 1412, 1420, 1436, 1464, 1480, 1487, 1491, 1492, 1495, 1513, 1517, 1518, 1526, 1768, 3008, 3024, 3026, 3033, 3062, 3073, 3085, 3101, 3103, 3104, 3108, 3109, 3122, 3128, 3138, 3780
Zero-point energy: 149.2 kcal/mol
Entropy at 298.15 K (vibrations below 60 cm^-1 counted as 60): 462.2 J/(mol K)
Rotational constants (GHz): 1.908, 0.664, 0.637

27
CC(C)(C)CC(=O)OCCO C8H16O3
O -0.162 1.563 -1.371
H 2.968 -0.931 -0.194
H -0.305 -1.481 1.535
H -3.406 -0.498 -2.632
H 1.011 1.996 0.935
C 0.386 1.102 0.928
H -2.467 1.606 -1.742
H 2.623 0.719 2.399
C 2.030 -0.185 2.252
H -0.039 -1.450 -0.214
H -0.230 1.090 1.825
H -2.861 -1.373 -1.196
C 0.457 -1.416 0.757
H 1.099 -2.294 0.835
C -0.508 1.184 -0.275
H 2.933 0.833 -0.115
H 2.705 -1.040 2.287
C -2.629 -0.542 -1.862
O -1.366 -0.810 -2.435
O -1.753 0.760 0.003
C 2.314 -0.059 -0.218
C -2.680 0.757 -1.094
H -0.911 0.028 -2.570
H 1.830 -0.022 -1.192
H 1.328 -0.272 3.082
C 1.295 -0.148 0.914
H -3.661 0.881 -0.642

**C#CCCC(=O)/C=C(/O)c1ccc([N+](=O)[O-])cc1, C13H11NO4**

Vibrational wavenumbers, cm⁻¹: 17, 27, 42, 59, 71, 74, 87, 130, 162, 177, 217, 254, 278, 285, 315, 333, 409, 418, 438, 491, 499, 519, 550, 560, 623, 627, 646, 653, 664, 706, 737, 769, 778, 780, 833, 848, 869, 880, 956, 967, 986, 996, 1029, 1035, 1049, 1103, 1123, 1132, 1160, 1182, 1200, 1239, 1273, 1311, 1315, 1328, 1344, 1386, 1400, 1435, 1463, 1465, 1483, 1537, 1585, 1637, 1656, 1667, 1747, 2177, 3037, 3068, 3075, 3111, 3140, 3212, 3225, 3238, 3240, 3464, 3803
Zero-point energy: 135.5 kcal/mol
Entropy at 298.15 K (vibrations below 60 cm^-1 counted as 60): 561.0 J/(mol K)
Rotational constants (GHz): 0.858, 0.165, 0.144

29
C#CCCC(=O)/C=C(/O)c1ccc([N+](=O)[O-])cc1 C13H11NO4
C 6.347 0.696 0.536
O 0.956 0.569 0.631
C -2.679 0.110 -1.243
O -4.817 0.651 2.890
O -0.974 -1.646 -2.552
H 3.385 0.417 1.737
C 3.035 -0.102 -0.320
H 1.497 -1.367 -1.977
H 7.405 0.671 0.452
O -5.772 1.405 1.097
C -0.486 -1.006 -1.460
N -4.856 0.848 1.685
C -2.662 -0.247 1.524
C -3.750 0.570 -0.490
C 1.522 -0.082 -0.226
H -2.684 0.230 -2.316
H -4.597 1.057 -0.945
H 3.332 1.786 0.661
C -1.590 -0.503 -0.621
H -2.689 -0.381 2.593
H 3.373 -1.139 -0.241
C -3.719 0.379 0.881
C 0.844 -0.886 -1.256
C 3.690 0.761 0.750
H 3.328 0.233 -1.318
H -0.753 -1.168 1.240
H -0.241 -1.907 -3.118
C 5.147 0.735 0.644
C -1.590 -0.685 0.762